Calculated conformers of CC(=O)OC(O)(O)CCF (isolated molecules, atoms numbered as in the SMILES, hydrogens last, machine-learned potential, ±0.004 eV):

conformer: shape, relative energy (eV)
1: C1-C2-O4-C5 171°; C2-O4-C5-O6 175°; O4-C5-O6-H14 -71°; O4-C5-O7-H15 -57°; O4-C5-C8-C9 -49°; hydrogen bond O7-H···O3 1.94 Å, 0.000
2: C1-C2-O4-C5 180°; C2-O4-C5-O6 63°; O4-C5-O6-H14 -65°; O4-C5-O7-H15 65°; O4-C5-C8-C9 -180°; hydrogen bond O6-H···O3 2.10 Å; hydrogen bond O7-H···O3 2.11 Å, 0.005
3: C1-C2-O4-C5 173°; C2-O4-C5-O6 53°; O4-C5-O6-H14 -61°; O4-C5-O7-H15 -165°; O4-C5-C8-C9 -175°; hydrogen bond O6-H···O3 1.95 Å, 0.021
4: C1-C2-O4-C5 -178°; C2-O4-C5-O6 -52°; O4-C5-O6-H14 56°; O4-C5-O7-H15 75°; O4-C5-C8-C9 176°; hydrogen bond O6-H···O3 1.90 Å, 0.049
5: C1-C2-O4-C5 -170°; C2-O4-C5-O6 -42°; O4-C5-O6-H14 42°; O4-C5-O7-H15 80°; O4-C5-C8-C9 -60°; hydrogen bond O6-H···O3 1.77 Å, 0.074